# Effects of one substituent, calculated (isolated molecules, 298.15 K, ±0.6 kcal/mol)

## Bond dissociation enthalpy

| substituent | molecule | product | bond dissociation enthalpy (kcal/mol) |
| --- | --- | --- | --- |
| ethyl | CCc1cnc(-c2ccccc2)cn1 | CCc1cnc(-c2ccccc2)[c]n1 + [H] | 105.0 |
| cyclopropyl | c1ccc(-c2cnc(C3CC3)cn2)cc1 | [c]1nc(C2CC2)cnc1-c1ccccc1 + [H] | 105.2 |
| formyl | O=Cc1cnc(-c2ccccc2)cn1 | O=Cc1cnc(-c2ccccc2)[c]n1 + [H] | 106.0 |
| cyano | N#Cc1cnc(-c2ccccc2)cn1 | N#Cc1cnc(-c2ccccc2)[c]n1 + [H] | 106.1 |
| chloro | Clc1cnc(-c2ccccc2)cn1 | Clc1cnc(-c2ccccc2)[c]n1 + [H] | 106.5 |
| methoxy | COc1cnc(-c2ccccc2)cn1 | COc1cnc(-c2ccccc2)[c]n1 + [H] | 106.5 |
| methylsulfonyl | CS(=O)(=O)c1cnc(-c2ccccc2)cn1 | CS(=O)(=O)c1cnc(-c2ccccc2)[c]n1 + [H] | 106.5 |
| nitro | O=[N+]([O-])c1cnc(-c2ccccc2)cn1 | O=[N+]([O-])c1cnc(-c2ccccc2)[c]n1 + [H] | 106.9 |

## Proton affinity

| substituent | molecule | product | proton affinity (kcal/mol) |
| --- | --- | --- | --- |
| fluoro | O=C(CF)C(O)Oc1ccccc1 | O=C(CF)C([OH2+])Oc1ccccc1 | 187.0 |
| hydroxy | O=C(CO)C(O)Oc1ccccc1 | O=C(CO)C([OH2+])Oc1ccccc1 | 189.6 |
| H | CC(=O)C(O)Oc1ccccc1 | CC(=O)C([OH2+])Oc1ccccc1 | 191.0 |
| cyanomethyl | N#CCCC(=O)C(O)Oc1ccccc1 | N#CCCC(=O)C([OH2+])Oc1ccccc1 | 191.2 |
| vinyl | C=CCC(=O)C(O)Oc1ccccc1 | C=CCC(=O)C([OH2+])Oc1ccccc1 | 191.5 |
| 2-furyl | O=C(Cc1ccco1)C(O)Oc1ccccc1 | O=C(Cc1ccco1)C([OH2+])Oc1ccccc1 | 192.8 |

| substituent | molecule | product | proton affinity (kcal/mol) |
| --- | --- | --- | --- |
| bromo | O=[N+]([O-])c1cc(Br)n[nH]1 | O=[N+]([O-])c1cc(Br)[nH+][nH]1 | 194.7 |
| hydroxy | O=[N+]([O-])c1cc(O)n[nH]1 | O=[N+]([O-])c1cc(O)[nH+][nH]1 | 198.0 |
| ethynyl | C#Cc1cc([N+](=O)[O-])[nH]n1 | C#Cc1cc([N+](=O)[O-])[nH][nH+]1 | 198.2 |
| methoxycarbonyl | COC(=O)c1cc([N+](=O)[O-])[nH]n1 | COC(=O)c1cc([N+](=O)[O-])[nH][nH+]1 | 199.2 |
| methoxy | COc1cc([N+](=O)[O-])[nH]n1 | COc1cc([N+](=O)[O-])[nH][nH+]1 | 202.7 |
| methylthio | CSc1cc([N+](=O)[O-])[nH]n1 | CSc1cc([N+](=O)[O-])[nH][nH+]1 | 202.7 |
| amino | Nc1cc([N+](=O)[O-])[nH]n1 | Nc1cc([N+](=O)[O-])[nH][nH+]1 | 205.4 |
| tert-butyl | CC(C)(C)c1cc([N+](=O)[O-])[nH]n1 | CC(C)(C)c1cc([N+](=O)[O-])[nH][nH+]1 | 206.7 |